Heats of reaction, calculated (isolated molecules, 298.15 K, ±0.7 kcal/mol):

reaction: type | heat of reaction (kcal/mol)
O=C(CC1CC1)NCCl + chlorine, ClCl = O=C(CC1CC1Cl)NCCl + hydrogen chloride, Cl: chlorination of a saturated carbon | -25.9
O=C(CC1CC1)NCCl + hydrogen, [H][H] = CCCCC(=O)NCCl: opening of the three-membered ring with hydrogen | -33.8
O=C(CC1CO1)NCB(O)O + chlorine, ClCl = O=C(CC1(Cl)CO1)NCB(O)O + hydrogen chloride, Cl: chlorination of a saturated carbon | -31.8
O=C(CC1CO1)NCB(O)O + chlorine, ClCl = O=C(NCB(O)O)C(Cl)C1CO1 + hydrogen chloride, Cl: chlorination of a saturated carbon | -27.8